**Computed conformers of O=[N+]([O-])CSSCc1ccccc1 (isolated molecules, atoms numbered as in the SMILES, hydrogens last, from a machine-learned potential, ±0.1 kcal/mol)**

conformer: shape, energy above the lowest (kcal/mol)
1: O1-N2-C4-S5 85°; N2-C4-S5-S6 86°; C4-S5-S6-C7 -86°; S5-S6-C7-C8 -46°; S6-C7-C8-C9 108°, 0.00
2: O1-N2-C4-S5 108°; N2-C4-S5-S6 -66°; C4-S5-S6-C7 -87°; S5-S6-C7-C8 59°; S6-C7-C8-C9 70°, 0.38
3: O1-N2-C4-S5 -146°; N2-C4-S5-S6 105°; C4-S5-S6-C7 -93°; S5-S6-C7-C8 70°; S6-C7-C8-C9 69°, 0.96
4: O1-N2-C4-S5 76°; N2-C4-S5-S6 72°; C4-S5-S6-C7 -91°; S5-S6-C7-C8 170°; S6-C7-C8-C9 88°, 1.02
5: O1-N2-C4-S5 -154°; N2-C4-S5-S6 157°; C4-S5-S6-C7 88°; S5-S6-C7-C8 -56°; S6-C7-C8-C9 102°, 1.61